Calculated conformers of CC(=O)C[C@@H]1C(=O)NC(=O)[C@H]1P(C)C (isolated molecules, atoms numbered as in the SMILES, hydrogens last, ±0.4 kJ/mol):

conformer: shape | ΔE (kJ/mol)
1: C1-C2-C4-C5 -178°; C2-C4-C5-C6 58°; C9-C11-P12-C13 -63° | 0.00
2: C1-C2-C4-C5 -175°; C2-C4-C5-C6 57°; C9-C11-P12-C13 -175° | 3.19
3: C1-C2-C4-C5 178°; C2-C4-C5-C6 -175°; C9-C11-P12-C13 40° | 7.32
4: C1-C2-C4-C5 84°; C2-C4-C5-C6 -180°; C9-C11-P12-C13 -63° | 7.65
5: C1-C2-C4-C5 138°; C2-C4-C5-C6 -73°; C9-C11-P12-C13 40° | 9.97